## Calculated conformers of Cc1ccc(/C=N/O)c(C(=O)[C@@H]2O[C@@H]2CC(=O)c2ncns2)c1 (gas phase, atoms numbered as in the SMILES, hydrogens last, machine-learned potential, ±0.4 kJ/mol)

conformer  shape                                                                                                   relative energy (kJ/mol)
1          C4-C5-C6-N7 17°; C6-N7-O8-H30 -177°; C5-C9-C10-O11 20°; C9-C10-C12-O13 146°; O13-C14-C15-C16 -156°      0.0
2          C4-C5-C6-N7 -165°; C6-N7-O8-H30 179°; C5-C9-C10-O11 -125°; C9-C10-C12-O13 -157°; O13-C14-C15-C16 -136°  1.8
3          C4-C5-C6-N7 -32°; C6-N7-O8-H30 179°; C5-C9-C10-O11 153°; C9-C10-C12-O13 -155°; O13-C14-C15-C16 -145°    4.5
4          C4-C5-C6-N7 149°; C6-N7-O8-H30 175°; C5-C9-C10-O11 141°; C9-C10-C12-O13 -10°; O13-C14-C15-C16 -132°     5.3